Computed positions (Å), relaxed molecules. Atoms in the order of the SMILES, hydrogens last

# CO[C@](O)(S)CC(F)F

Angles: C1–O2–C3 116°, O2–C3–O4 113°, O2–C3–S5 113°, O2–C3–C6 105°, O4–C3–S5 102°, O4–C3–C6 113°, S5–C3–C6 111°, C3–C6–C7 113°, C6–C7–F8 110°, C6–C7–F9 110°, F8–C7–F9 106°

atom,x (Å),y (Å),z (Å)
C1,-1.132,-0.045,2.007
O2,-0.068,-0.079,1.059
C3,-0.428,-0.417,-0.245
O4,-1.481,0.360,-0.732
S5,-1.105,-2.116,-0.394
C6,0.849,-0.272,-1.067
C7,1.503,1.074,-0.900
F8,2.602,1.147,-1.689
F9,0.651,2.068,-1.325
H10,-1.889,0.679,1.714
H11,-1.590,-1.028,2.105
H12,-0.677,0.250,2.946
H13,-1.124,1.220,-0.978
H14,-0.081,-2.694,0.245
H15,1.566,-1.026,-0.750
H16,0.619,-0.429,-2.119
H17,1.788,1.309,0.121

# CCCC(=O)N(C)CCC(C)=O

Angles: C1–C2–C3 112°, C2–C3–C4 112°, C3–C4–O5 122°, C3–C4–N6 117°, O5–C4–N6 121°, C4–N6–C7 122°, C4–N6–C8 117°, C7–N6–C8 117°, N6–C8–C9 113°, C8–C9–C10 111°, C9–C10–C11 118°, C9–C10–O12 120°, C11–C10–O12 123°

atom,x (Å),y (Å),z (Å)
C1,1.606,2.865,2.415
C2,1.007,1.494,2.140
C3,0.121,1.510,0.906
C4,-0.500,0.161,0.623
O5,-0.288,-0.811,1.336
N6,-1.321,0.077,-0.470
C7,-1.376,1.120,-1.476
C8,-1.756,-1.245,-0.874
C9,-0.812,-1.893,-1.903
C10,0.618,-1.875,-1.406
C11,1.080,-3.039,-0.577
O12,1.332,-0.925,-1.654
H13,2.247,2.845,3.294
H14,0.826,3.608,2.586
H15,2.208,3.205,1.571
H16,1.795,0.755,2.000
H17,0.423,1.155,2.996
H18,-0.672,2.254,1.020
H19,0.703,1.812,0.031
H20,-2.259,0.954,-2.093
H21,-0.493,1.112,-2.118
H22,-1.473,2.098,-1.015
H23,-2.752,-1.164,-1.309
H24,-1.814,-1.856,0.022
H25,-1.152,-2.912,-2.088
H26,-0.844,-1.335,-2.838
H27,1.009,-3.959,-1.157
H28,0.432,-3.133,0.294
H29,2.103,-2.878,-0.253

# C#C/C=C\C(=C)SC

Angles: C1–C2–C3 177°, C2–C3–C4 126°, C3–C4–C5 126°, C4–C5–C6 124°, C4–C5–S7 116°, C6–C5–S7 120°, C5–S7–C8 100°

C3=C4 Z: C2 and C5 on the same side

atom,x (Å),y (Å),z (Å)
C1,-2.830,-1.282,0.473
C2,-2.113,-0.321,0.622
C3,-1.333,0.858,0.793
C4,0.010,0.921,0.746
C5,0.922,-0.208,0.529
C6,0.799,-1.391,1.144
S7,2.321,0.098,-0.507
C8,1.502,0.782,-1.964
H9,-3.442,-2.139,0.343
H10,-1.887,1.772,0.963
H11,0.473,1.896,0.840
H12,1.490,-2.195,0.939
H13,0.018,-1.551,1.873
H14,0.965,1.695,-1.719
H15,2.288,1.012,-2.679
H16,0.820,0.054,-2.395